Calculated isomers (isolated molecules, 298.15 K):

C11H14BrN7O (±0.04 eV)

isomer: ΔH relative to the lowest isomer listed (eV)
CCCc1nc(Br)nc(CNc2cnnnc2OC)n1: 0.000
CN[C@@H](Cn1cc(N)cn1)c1ncnc(Br)c1/C=N\O: 0.822

C12H12O2 (±0.01 eV)

CC(=O)/C=C/C=C\Oc1ccccc1: 0.000
CC(=O)/C=C\C=C/Oc1ccccc1: 0.073
CC(=O)/C=C/C=C/Oc1ccccc1: 0.009
CC(=O)/C=C\C=C\Oc1ccccc1: 0.079

C10H9BN2O2 (±0.011 eV)

N#Cc1ccc(/N=C/C=C\B(O)O)cc1: 0.042
N#Cc1ccc(/N=C\C=C/B(O)O)cc1: 0.179
N#Cc1ccc(/N=C\C=C\B(O)O)cc1: 0.101
N#Cc1ccc(/N=C/C=C/B(O)O)cc1: 0.000

C6H13ClN2 (±0.008 eV)

CN(C)[C@@]1(Cl)CC[C@@H]1N: 0.000
CN(C)[C@@]1(Cl)CC[C@H]1N: 0.130

C7H11NO3 (±0.009 eV)

NC(=O)[C@@H]1CCC(=O)[C@@H](O)C1: 0.000
NC(=O)[C@@H]1CCC(=O)[C@H](O)C1: 0.019

C13H19NOSi (±0.011 eV)

Cc1ccc([C@@H]2C(=O)N[C@H]2[Si](C)(C)C)cc1: 0.000
Cc1ccc([C@@H]2C(=O)N[C@@H]2[Si](C)(C)C)cc1: 0.005

C19H39N3SSi (±0.04 eV)

CC(C)[C@@H]1CCCN1[Si](C)(C)CS[C@@]1(N(C)C)CC[C@@H]2NCC[C@@H]21: 0.000
CS[C@@H]1NCN[C@@H]2CC[C@@]21CC[C@@H]1CCCCC[C@@]1(N)[Si](C)(C)C: 1.149

C12H15N3S (±0.011 eV)

C(=N\c1cccnc1)/N1CC[C@@H]2SCC[C@H]21: 0.493
C(=N/c1cccnc1)/N1CC[C@@H]2SCC[C@H]21: 0.692
C(=N\c1cccnc1)/N1CC[C@@H]2SCC[C@@H]21: 0.000
C(=N/c1cccnc1)/N1CC[C@@H]2SCC[C@@H]21: 0.213